**Geometry and vibrations, computed (isolated molecules, Å, at the energy minimum)**

C[S@](=O)C[C@](O)(C#N)CF, C5H8FNO2S

Vibrational wavenumbers, cm⁻¹: 49, 98, 123, 131, 180, 203, 230, 258, 268, 321, 361, 390, 452, 460, 595, 621, 692, 710, 712, 753, 867, 934, 957, 992, 1065, 1074, 1107, 1126, 1183, 1236, 1276, 1312, 1347, 1404, 1442, 1457, 1472, 1478, 1518, 2285, 3054, 3069, 3082, 3136, 3151, 3154, 3180, 3554
Zero-point energy: 350 kJ/mol
Entropy at 298.15 K (vibrations below 60 cm^-1 counted as 60): 430.2 J/(mol K)
Rotational constants (GHz): 1.707, 0.825, 0.785

18
C5H8FNO2S
C -1.164 0.315 2.247
S -0.203 -1.076 1.656
O 1.232 -0.753 1.925
C -0.441 -0.877 -0.139
C 0.596 0.030 -0.816
O 1.901 -0.442 -0.644
C 0.464 1.433 -0.351
N 0.354 2.534 -0.014
C 0.373 0.008 -2.327
F -0.905 0.431 -2.621
H -2.205 0.155 1.973
H -0.784 1.249 1.844
H -1.062 0.300 3.329
H -1.458 -0.536 -0.327
H -0.314 -1.874 -0.560
H 2.026 -0.555 0.316
H 1.089 0.669 -2.810
H 0.500 -1.013 -2.682

C[S@](=O)C[C@@](O)(C#N)CF, C5H8FNO2S

Vibrational wavenumbers, cm⁻¹: 52, 92, 96, 136, 179, 192, 216, 239, 288, 327, 374, 378, 430, 452, 586, 627, 656, 705, 716, 758, 889, 937, 954, 985, 1059, 1080, 1109, 1135, 1187, 1237, 1267, 1300, 1339, 1405, 1433, 1454, 1475, 1484, 1517, 2284, 3045, 3054, 3082, 3131, 3151, 3152, 3162, 3565
Zero-point energy: 349 kJ/mol
Entropy at 298.15 K (vibrations below 60 cm^-1 counted as 60): 434.3 J/(mol K)
Rotational constants (GHz): 1.752, 0.774, 0.717

18
C5H8FNO2S
C 1.541 -2.338 0.626
S 1.567 -0.554 0.476
O 1.431 -0.001 1.857
C -0.080 -0.394 -0.253
C -0.552 1.062 -0.168
O -0.760 1.474 1.153
C 0.427 1.939 -0.862
N 1.196 2.608 -1.408
C -1.914 1.204 -0.840
F -1.831 0.814 -2.159
H 2.477 -2.627 1.097
H 0.698 -2.630 1.249
H 1.474 -2.776 -0.369
H -0.034 -0.728 -1.289
H -0.772 -1.010 0.324
H -0.007 1.153 1.681
H -2.238 2.241 -0.793
H -2.624 0.563 -0.323

C[S@](=O)C[C@](O)(C#N)CO, C5H9NO3S

Vibrational wavenumbers, cm⁻¹: 35, 123, 129, 144, 163, 211, 238, 251, 281, 341, 345, 394, 438, 457, 515, 563, 616, 684, 710, 734, 784, 864, 944, 957, 972, 1054, 1064, 1088, 1104, 1161, 1236, 1281, 1288, 1346, 1393, 1431, 1446, 1458, 1476, 1477, 1504, 2281, 3041, 3053, 3070, 3121, 3138, 3154, 3178, 3511, 3805
Zero-point energy: 383 kJ/mol
Entropy at 298.15 K (vibrations below 60 cm^-1 counted as 60): 430.2 J/(mol K)
Rotational constants (GHz): 1.646, 0.887, 0.731

19
C5H9NO3S
C 0.216 -1.613 2.181
S 0.659 -1.914 0.471
O 2.044 -1.376 0.293
C -0.463 -0.742 -0.355
C 0.057 0.697 -0.475
O 1.305 0.751 -1.112
C 0.094 1.366 0.847
N 0.075 1.905 1.870
C -0.890 1.512 -1.372
O -0.926 0.969 -2.665
H 0.874 -2.250 2.766
H 0.365 -0.570 2.444
H -0.819 -1.918 2.329
H -0.590 -1.117 -1.369
H -1.423 -0.780 0.159
H 1.875 0.084 -0.682
H -1.902 1.488 -0.973
H -0.532 2.544 -1.373
H -0.019 0.965 -2.985

C[S@](=O)C[C@@](O)(C#N)CO, C5H9NO3S

Vibrational wavenumbers, cm⁻¹: 48, 84, 123, 136, 173, 198, 222, 253, 291, 331, 354, 380, 427, 450, 506, 563, 602, 685, 707, 717, 789, 886, 947, 954, 970, 1039, 1077, 1097, 1105, 1160, 1229, 1268, 1282, 1338, 1393, 1430, 1436, 1454, 1474, 1481, 1505, 2282, 3044, 3045, 3059, 3122, 3135, 3153, 3162, 3543, 3808
Zero-point energy: 382 kJ/mol
Entropy at 298.15 K (vibrations below 60 cm^-1 counted as 60): 435.7 J/(mol K)
Rotational constants (GHz): 1.589, 0.853, 0.701

19
C5H9NO3S
C -2.944 -0.334 -0.258
S -1.672 0.870 0.113
O -1.387 1.595 -1.162
C -0.322 -0.321 0.295
C 1.035 0.386 0.203
O 1.239 0.953 -1.065
C 1.146 1.403 1.278
N 1.238 2.162 2.145
C 2.173 -0.625 0.387
O 2.120 -1.606 -0.616
H -3.865 0.220 -0.424
H -2.659 -0.876 -1.157
H -3.060 -1.004 0.592
H -0.441 -0.810 1.263
H -0.379 -1.052 -0.510
H 0.405 1.376 -1.341
H 2.080 -1.128 1.347
H 3.114 -0.070 0.366
H 2.178 -1.140 -1.456